Torsional profiles, computed (isolated molecules, the rest relaxed at each angle, atoms numbered as in the SMILES, hydrogens last, ±0.1 kcal/mol):

[O-][N+]#COC(F)(F)F

{"c3_o4_c5_f6_angle_degrees": 0, "energy_kcal_per_mol": 2.5}
{"c3_o4_c5_f6_angle_degrees": 60, "energy_kcal_per_mol": 0.0}
{"c3_o4_c5_f6_angle_degrees": 120, "energy_kcal_per_mol": 2.5}
{"c3_o4_c5_f6_angle_degrees": 180, "energy_kcal_per_mol": 0.0}
{"c3_o4_c5_f6_angle_degrees": 240, "energy_kcal_per_mol": 2.5}
{"c3_o4_c5_f6_angle_degrees": 300, "energy_kcal_per_mol": 0.0}

CC(=O)CC(=O)Br

{"c2_c4_c5_o6_angle_degrees": 0, "energy_kcal_per_mol": 0.1}
{"c2_c4_c5_o6_angle_degrees": 60, "energy_kcal_per_mol": 1.1}
{"c2_c4_c5_o6_angle_degrees": 120, "energy_kcal_per_mol": 0.1}
{"c2_c4_c5_o6_angle_degrees": 180, "energy_kcal_per_mol": 2.4}
{"c2_c4_c5_o6_angle_degrees": 240, "energy_kcal_per_mol": 0.1}
{"c2_c4_c5_o6_angle_degrees": 300, "energy_kcal_per_mol": 1.1}

c1c[nH]c(C2CC2)c1

{"n3_c4_c5_c6_angle_degrees": 0, "energy_kcal_per_mol": 1.3}
{"n3_c4_c5_c6_angle_degrees": 60, "energy_kcal_per_mol": 0.2}
{"n3_c4_c5_c6_angle_degrees": 120, "energy_kcal_per_mol": 0.4}
{"n3_c4_c5_c6_angle_degrees": 180, "energy_kcal_per_mol": 0.5}
{"n3_c4_c5_c6_angle_degrees": 240, "energy_kcal_per_mol": 0.4}
{"n3_c4_c5_c6_angle_degrees": 300, "energy_kcal_per_mol": 0.2}

C/C=C/C(C)(C)C

{"c2_c3_c4_c5_angle_degrees": 0, "energy_kcal_per_mol": 0.0}
{"c2_c3_c4_c5_angle_degrees": 60, "energy_kcal_per_mol": 2.0}
{"c2_c3_c4_c5_angle_degrees": 120, "energy_kcal_per_mol": 0.0}
{"c2_c3_c4_c5_angle_degrees": 180, "energy_kcal_per_mol": 2.0}
{"c2_c3_c4_c5_angle_degrees": 240, "energy_kcal_per_mol": 0.0}
{"c2_c3_c4_c5_angle_degrees": 300, "energy_kcal_per_mol": 2.0}